## Computed conformers of FC#C[C@H]1CC[C@](S)(OCc2nccs2)OC[C@@H]1C(F)(F)F (gas phase, atoms numbered as in the SMILES, hydrogens last, from a machine-learned potential, ±0.1 kcal/mol)

conformer: shape | ΔE (kcal/mol)
1: C6-C7-S8-H28 -47°; C6-C7-O9-C10 -170°; C7-O9-C10-C11 -155°; O9-C10-C11-N12 -159°; C17-C18-C19-F20 47° | 0.00
2: C6-C7-S8-H28 138°; C6-C7-O9-C10 -178°; C7-O9-C10-C11 84°; O9-C10-C11-N12 59°; C17-C18-C19-F20 178° | 0.74
3: C6-C7-S8-H28 179°; C6-C7-O9-C10 -178°; C7-O9-C10-C11 -94°; O9-C10-C11-N12 135°; C17-C18-C19-F20 -74° | 0.88
4: C6-C7-S8-H28 141°; C6-C7-O9-C10 -180°; C7-O9-C10-C11 128°; O9-C10-C11-N12 -86°; C17-C18-C19-F20 -61° | 1.19
5: C6-C7-S8-H28 -70°; C6-C7-O9-C10 177°; C7-O9-C10-C11 -95°; O9-C10-C11-N12 -33°; C17-C18-C19-F20 179° | 2.13